Calculated reaction energies (isolated molecules, 298.15 K, machine-learned potential, ±3 kJ/mol)

| reaction | type | reaction enthalpy (kJ/mol) |
| --- | --- | --- |
| CC(=O)OCC(=O)c1ccc([N+](=O)[O-])cc1 + C ⇌ CC(=O)c1ccc([N+](=O)[O-])cc1 + COC(C)=O | exchange of groups with methane | 7.7 |
| CC(=O)OCC(=O)c1ccc([N+](=O)[O-])cc1 + [H][H] ⇌ CC(=O)OCC(O)c1ccc([N+](=O)[O-])cc1 | hydrogenation of the C=O bond | -71.0 |
| CC(=O)OCC(=O)c1ccc([N+](=O)[O-])cc1 + C#N ⇌ CC(=O)OCC(O)(C#N)c1ccc([N+](=O)[O-])cc1 | addition of hydrogen cyanide to the carbonyl group | -45.1 |
| CC(=O)OCC(=O)c1ccc([N+](=O)[O-])cc1 + ClCl ⇌ CC(=O)OCC(=O)c1ccc([N+](=O)[O-])c(Cl)c1 + Cl | chlorination of the aromatic ring | -91.3 |
| C=C(C)C[SiH2]c1ccccc1 + C=CC=C ⇌ CC1(C[SiH2]c2ccccc2)CC=CCC1 | Diels-Alder reaction with 1,3-butadiene | -154.1 |
| C=C(C)C[SiH2]c1ccccc1 + BrBr ⇌ CC(Br)(CBr)C[SiH2]c1ccccc1 | addition of bromine to the C=C bond | -121.5 |
| C=C(C)C[SiH2]c1ccccc1 + ClCl ⇌ C=C(CCl)C[SiH2]c1ccccc1 + Cl | chlorination of a saturated carbon | -117.7 |
| C=C(C)C[SiH2]c1ccccc1 + O ⇌ CC(CO)C[SiH2]c1ccccc1 | addition of water to the C=C bond | -24.7 |
| FC(F)(F)CC#CCCl + ClCl ⇌ FC(F)(F)C(Cl)C#CCCl + Cl | chlorination of a saturated carbon | -89.4 |
| FC(F)(F)CC#CCCl + O ⇌ OCC#CCC(F)(F)F + Cl | exchange of chlorine for hydroxyl | 19.0 |
| FC(F)(F)CC#CCCl + ClCl ⇌ FC(F)(F)CC#CC(Cl)Cl + Cl | chlorination of a saturated carbon | -98.0 |
| FC(F)(F)CC#CCCl + [H][H] ⇌ FC(F)(F)CC=CCCl | hydrogenation of the C#C bond to C=C | -184.1 |
| CC(=O)OCC=COS(C)(=O)=O + C ⇌ CC + CS(=O)(=O)OC=CCOC=O | exchange of groups with methane | 42.5 |
| CC(=O)OCC=COS(C)(=O)=O + C ⇌ CC=COS(C)(=O)=O + COC(C)=O | exchange of groups with methane | 21.9 |
| CC(=O)OCC=COS(C)(=O)=O + Br ⇌ CC(=O)OCC(Br)COS(C)(=O)=O | addition of hydrogen bromide to the C=C bond | -71.0 |
| CC(=O)OCC=COS(C)(=O)=O + Cl ⇌ CC(=O)OCCC(Cl)OS(C)(=O)=O | addition of hydrogen chloride to the C=C bond | -67.2 |
| C=CC(OC=CC1CC1)OC(F)(F)F + C=CC=C ⇌ C=CC(OC1CC=CCC1C1CC1)OC(F)(F)F | Diels-Alder reaction with 1,3-butadiene | -170.0 |
| C=CC(OC=CC1CC1)OC(F)(F)F + [H][H] ⇌ C=CC(OC=CCCC)OC(F)(F)F | opening of the three-membered ring with hydrogen | -148.2 |
| C=CC(OC=CC1CC1)OC(F)(F)F + Br ⇌ FC(F)(F)OC(CCBr)OC=CC1CC1 | addition of hydrogen bromide to the C=C bond | -78.8 |
| C=CC(OC=CC1CC1)OC(F)(F)F + C=CC=C ⇌ FC(F)(F)OC(OC=CC1CC1)C1CC=CCC1 | Diels-Alder reaction with 1,3-butadiene | -171.9 |
| CCn1nc(NNC(C)(C)C)nc1N(CN)CO + ClCl ⇌ CC(C)(C)NNc1nc(N(CN)CO)n(CCCl)n1 + Cl | chlorination of a saturated carbon | -119.9 |
| CCn1nc(NNC(C)(C)C)nc1N(CN)CO + C ⇌ CC + CCn1nc(NNC(C)C)nc1N(CN)CO | exchange of groups with methane | 23.8 |
| CCn1nc(NNC(C)(C)C)nc1N(CN)CO + ClCl ⇌ CCn1nc(NNC(C)(C)CCl)nc1N(CN)CO + Cl | chlorination of a saturated carbon | -125.5 |
| CCn1nc(NNC(C)(C)C)nc1N(CN)CO ⇌ CCn1nc(NNC(C)(C)C)nc1N(C=O)CN + [H][H] | loss of hydrogen from the alcohol | 28.7 |
| CC(=O)NC=CC=N + [H][H] ⇌ CC(=O)NCCC=N | hydrogenation of the C=C bond | -81.8 |
| CC(=O)NC=CC=N + C ⇌ C=N + CC=CNC(C)=O | exchange of groups with methane | 72.2 |
| CC(=O)NC=CC=N + BrBr ⇌ CC(=O)NC(Br)C(Br)C=N | addition of bromine to the C=C bond | -65.8 |
| CC(=O)NC=CC=N + O ⇌ CC(=O)NC(O)CC=N | addition of water to the C=C bond | -25.8 |
| O=C(O)CN=CCc1ccccc1 ⇌ CN=CCc1ccccc1 + O=C=O | loss of carbon dioxide | -30.2 |
| O=C(O)CN=CCc1ccccc1 + ClCl ⇌ O=C(O)CN=CC(Cl)c1ccccc1 + Cl | chlorination of a saturated carbon | -112.0 |
| O=C(O)CN=CCc1ccccc1 + CN ⇌ CNC(=O)CN=CCc1ccccc1 + O | condensation of the acid with methylamine | -39.4 |
| O=C(O)CN=CCc1ccccc1 + ClCl ⇌ O=C(O)CN=CCc1ccc(Cl)cc1 + Cl | chlorination of the aromatic ring | -121.4 |
| CC(C)C1CC([N+](=O)[O-])C(=O)O1 + C ⇌ CC + CCC1CC([N+](=O)[O-])C(=O)O1 | exchange of groups with methane | 18.4 |
| CC(C)C1CC([N+](=O)[O-])C(=O)O1 + 3 [H][H] ⇌ CC(C)C1CC(N)C(=O)O1 + 2 O | reduction of the nitro group with hydrogen | -458.0 |
| CC(C)C1CC([N+](=O)[O-])C(=O)O1 + ClCl ⇌ CC(C)C1(Cl)CC([N+](=O)[O-])C(=O)O1 + Cl | chlorination of a saturated carbon | -131.8 |
| CC(C)C1CC([N+](=O)[O-])C(=O)O1 + C ⇌ CC1CC([N+](=O)[O-])C(=O)O1 + CCC | exchange of groups with methane | 19.5 |
| N#CC=CCC(F)(F)F + BrBr ⇌ N#CC(Br)C(Br)CC(F)(F)F | addition of bromine to the C=C bond | -78.7 |
| N#CC=CCC(F)(F)F + O ⇌ NC(=O)C=CCC(F)(F)F | addition of water to the C≡N bond | -75.0 |
| N#CC=CCC(F)(F)F + ClCl ⇌ N#CC=CC(Cl)C(F)(F)F + Cl | chlorination of a saturated carbon | -96.2 |
| N#CC=CCC(F)(F)F + Cl ⇌ N#CCC(Cl)CC(F)(F)F | addition of hydrogen chloride to the C=C bond | -50.3 |
| NC1CCN(O)C1 + ClCl ⇌ NC1CC(Cl)N(O)C1 + Cl | chlorination of a saturated carbon | -141.6 |
| NC1CCN(O)C1 + ClCl ⇌ NC1CCN(O)C1Cl + Cl | chlorination of a saturated carbon | -144.8 |